## Enthalpies of isomers, computed (gas phase, 298.15 K, machine-learned potential, ±2 kJ/mol)

### C8H13N3

isomer,enthalpy above the lowest of these (kJ/mol)
CN(C)[C@@H](CC#N)CCC#N,0.0
CN(C)c1c[nH]c(C2CC2)n1,22.3

### C10H17BO3

isomer,enthalpy above the lowest of these (kJ/mol)
C=C[C@@H](OC/C=C/B(O)O)C1CCC1,0.0
C=C[C@@H](OC/C=C/C1CCC1)B(O)O,13.2